Conformers (computed, isolated molecules, atoms numbered as in the SMILES, hydrogens last, machine-learned potential, ±0.1 kcal/mol):

N#C[C@@H](CCl)C[C@@H]1CO1

conformer  shape                                                   energy above the lowest (kcal/mol)
1          C2-C3-C4-Cl5 -173°; C2-C3-C6-C7 63°; C3-C6-C7-C8 139°   0.00
2          C2-C3-C4-Cl5 -174°; C2-C3-C6-C7 -61°; C3-C6-C7-C8 -98°  0.69
3          C2-C3-C4-Cl5 -63°; C2-C3-C6-C7 63°; C3-C6-C7-C8 140°    0.75
4          C2-C3-C4-Cl5 -64°; C2-C3-C6-C7 172°; C3-C6-C7-C8 150°   0.79
5          C2-C3-C4-Cl5 62°; C2-C3-C6-C7 168°; C3-C6-C7-C8 144°    0.86

17
N#C[C@@H](CCl)C[C@@H]1CO1 conformer 1, 0.00 kcal/mol
N 3.0938 -0.2273 -0.0072
C 2.0351 0.2145 -0.1527
C 0.6835 0.7420 -0.3777
C 0.6778 1.4485 -1.7315
Cl -0.8682 2.2861 -2.0025
C -0.3468 -0.3881 -0.2854
C -0.3679 -0.9968 1.0849
C -1.6240 -1.3588 1.7345
O -0.9312 -0.1614 2.1006
H 0.4727 1.4725 0.4056
H 0.8100 0.7365 -2.5418
H 1.4598 2.1992 -1.7798
H -0.1168 -1.1529 -1.0306
H -1.3277 0.0278 -0.5102
H 0.5349 -1.5115 1.3969
H -1.6309 -2.1298 2.4932
H -2.5542 -1.2005 1.2036

17
N#C[C@@H](CCl)C[C@@H]1CO1 conformer 2, 0.69 kcal/mol
N -0.6356 -1.8030 2.5527
C -0.7468 -0.8836 1.8602
C -0.8483 0.2824 0.9725
C 0.3619 1.1773 1.2414
Cl 0.2356 2.6976 0.3253
C -0.9817 -0.1593 -0.4905
C 0.1977 -0.9501 -0.9804
C 1.2712 -0.3176 -1.7493
O 0.2707 -1.1093 -2.3943
H -1.7484 0.8298 1.2560
H 0.4179 1.4411 2.2925
H 1.2849 0.6910 0.9402
H -1.1016 0.7262 -1.1126
H -1.8844 -0.7623 -0.5926
H 0.4331 -1.8525 -0.4246
H 1.2120 0.7450 -1.9517
H 2.2619 -0.7527 -1.7448

17
N#C[C@@H](CCl)C[C@@H]1CO1 conformer 3, 0.75 kcal/mol
N -2.7692 -1.1996 -0.4714
C -1.9618 -0.3961 -0.2728
C -0.8937 0.5681 0.0135
C -1.3288 1.5589 1.0841
Cl -2.7180 2.5316 0.5550
C 0.3759 -0.1738 0.4559
C 0.9100 -1.0500 -0.6379
C 2.3442 -1.1618 -0.8846
O 1.5200 -0.3442 -1.7217
H -0.6787 1.1127 -0.9076
H -0.5147 2.2462 1.2949
H -1.6189 1.0465 1.9974
H 0.1619 -0.7731 1.3432
H 1.1337 0.5662 0.7159
H 0.2695 -1.8669 -0.9525
H 2.7375 -2.0494 -1.3610
H 3.0311 -0.6152 -0.2504

17
N#C[C@@H](CCl)C[C@@H]1CO1 conformer 4, 0.79 kcal/mol
N 2.1007 -2.0845 2.0765
C 1.4935 -1.2087 1.6283
C 0.6998 -0.1374 1.0164
C 1.5993 0.8297 0.2535
Cl 2.7113 1.6683 1.3603
C -0.3750 -0.7521 0.1054
C -1.3402 0.2748 -0.4067
C -1.9959 0.1237 -1.7026
O -0.9121 1.0431 -1.5365
H 0.2142 0.4115 1.8262
H 2.2027 0.3030 -0.4805
H 1.0032 1.5845 -0.2461
H -0.9242 -1.5042 0.6737
H 0.0989 -1.2575 -0.7374
H -1.8497 0.8656 0.3488
H -1.7660 -0.7430 -2.3092
H -2.9605 0.5833 -1.8701

N#C[C@@H](CCl)C[N+](=O)[O-]

conformer  shape                                                   energy above the lowest (kcal/mol)
1          C2-C3-C4-Cl5 65°; C2-C3-C6-N7 172°; C3-C6-N7-O8 159°    0.00
2          C2-C3-C4-Cl5 -174°; C2-C3-C6-N7 66°; C3-C6-N7-O8 28°    0.68
3          C2-C3-C4-Cl5 -175°; C2-C3-C6-N7 -61°; C3-C6-N7-O8 174°  0.93
4          C2-C3-C4-Cl5 66°; C2-C3-C6-N7 68°; C3-C6-N7-O8 32°      1.41
5          C2-C3-C4-Cl5 -66°; C2-C3-C6-N7 -65°; C3-C6-N7-O8 103°   2.81

14
N#C[C@@H](CCl)C[N+](=O)[O-] conformer 1, 0.00 kcal/mol
N -0.3505 -2.0169 -2.3630
C -0.3227 -1.1427 -1.6076
C -0.2663 -0.0308 -0.6532
C -1.4912 -0.0243 0.2583
Cl -1.5482 -1.4620 1.3026
C 1.0570 -0.1166 0.0951
N 1.2903 1.0942 0.9463
O 2.0894 0.9678 1.8539
O 0.6960 2.1231 0.6579
H -0.2854 0.9000 -1.2218
H -2.3995 -0.0195 -0.3352
H -1.4686 0.8502 0.8996
H 1.8971 -0.1512 -0.5946
H 1.1025 -0.9712 0.7618

14
N#C[C@@H](CCl)C[N+](=O)[O-] conformer 2, 0.68 kcal/mol
N 1.8936 -0.4353 -2.0285
C 0.9947 -0.4300 -1.3017
C -0.1046 -0.4485 -0.3302
C 0.0559 -1.6934 0.5433
Cl -1.3279 -1.8726 1.6447
C -0.0967 0.8161 0.5131
N -0.3855 2.0363 -0.3050
O -1.0629 1.8985 -1.3102
O 0.0526 3.0887 0.1228
H -1.0446 -0.5061 -0.8768
H 0.9562 -1.6387 1.1489
H 0.0945 -2.5820 -0.0776
H 0.8592 0.9946 0.9957
H -0.8843 0.7724 1.2616

14
N#C[C@@H](CCl)C[N+](=O)[O-] conformer 3, 0.93 kcal/mol
N 2.1943 -1.4699 -1.1593
C 1.3574 -0.7092 -0.9226
C 0.3026 0.2765 -0.6594
C -1.0371 -0.2631 -1.1640
Cl -2.3028 0.9754 -0.9877
C 0.3180 0.7519 0.7858
N 0.0994 -0.3275 1.8025
O 0.2145 0.0169 2.9640
O -0.1814 -1.4498 1.4148
H 0.5449 1.1620 -1.2525
H -1.3456 -1.1378 -0.6059
H -0.9629 -0.5012 -2.2198
H -0.4734 1.4763 0.9572
H 1.2723 1.1994 1.0470

14
N#C[C@@H](CCl)C[N+](=O)[O-] conformer 4, 1.41 kcal/mol
N -0.0630 2.6853 0.7599
C 0.1977 1.5983 0.4672
C 0.5215 0.2154 0.1005
C 1.1317 -0.5399 1.2762
Cl -0.0252 -0.7638 2.6077
C -0.7057 -0.5009 -0.4416
N -1.1318 0.0587 -1.7655
O -0.2625 0.4949 -2.5036
O -2.3198 -0.0031 -2.0223
H 1.2731 0.2531 -0.6897
H 1.9817 0.0037 1.6750
H 1.4492 -1.5273 0.9531
H -0.4818 -1.5495 -0.6307
H -1.5650 -0.4248 0.2139

N#C[C@@H](CCl)Cc1ccc(F)cc1

conformer  shape                                                  energy above the lowest (kcal/mol)
1          C2-C3-C4-Cl5 -173°; C2-C3-C6-C7 -66°; C3-C6-C7-C8 81°  0.00
2          C2-C3-C4-Cl5 64°; C2-C3-C6-C7 176°; C3-C6-C7-C8 -77°   0.75
3          C2-C3-C4-Cl5 -171°; C2-C3-C6-C7 67°; C3-C6-C7-C8 88°   0.89
4          C2-C3-C4-Cl5 64°; C2-C3-C6-C7 64°; C3-C6-C7-C8 89°     1.72
5          C2-C3-C4-Cl5 -64°; C2-C3-C6-C7 174°; C3-C6-C7-C8 108°  1.86